# Vibrations of Cc1nc([C@H](Cl)Oc2ncc(Cl)nn2)nn1C(F)F, C8H6Cl2F2N6O, computed (isolated molecules, harmonic)

Frequencies (harmonic, cm-1): 17, 22, 31, 46, 63, 86, 96, 111, 123, 155, 180, 222, 237, 274, 326, 359, 383, 398, 413, 437, 475, 489, 545, 571, 613, 646, 683, 688, 725, 771, 799, 810, 844, 857, 902, 969, 1022, 1036, 1057, 1075, 1086, 1103, 1127, 1140, 1196, 1218, 1268, 1287, 1312, 1344, 1364, 1387, 1399, 1414, 1429, 1443, 1458, 1492, 1509, 1555, 1570, 1590, 1597, 3064, 3136, 3153, 3170, 3174, 3196
Zero-point energy: 417 kJ/mol
Entropy at 298.15 K (vibrations below 60 cm^-1 counted as 60): 570.3 J/(mol K)
Rotational constants (GHz): 0.889, 0.110, 0.108